# Torsional profiles (computed, isolated molecules, the rest relaxed at each angle, atoms numbered as in the SMILES, hydrogens last, from a machine-learned potential, ±0.4 kJ/mol)

## Cc1cccc([S@@](C)=O)c1

| C5-C6-S7-C8 angle (degrees) | relative energy (kJ/mol) |
| --- | --- |
| -165 | 15.1 |
| -150 | 11.0 |
| -135 | 5.9 |
| -120 | 2.0 |
| -105 | 0.7 |
| -90 | 1.5 |
| -75 | 3.8 |
| -60 | 7.4 |
| -45 | 11.9 |
| -30 | 15.3 |
| -15 | 16.7 |
| 0 | 16.5 |
| 15 | 14.7 |
| 30 | 11.1 |
| 45 | 6.3 |
| 60 | 1.9 |
| 75 | 0.0 |
| 90 | 0.7 |
| 105 | 2.9 |
| 120 | 6.3 |
| 135 | 10.6 |
| 150 | 14.8 |
| 165 | 17.2 |
| 180 | 17.3 |

## O[C@@H](S)Br

| O1-C2-S3-H7 angle (degrees) | relative energy (kJ/mol) |
| --- | --- |
| -165 | 10.8 |
| -150 | 14.4 |
| -135 | 16.9 |
| -120 | 16.4 |
| -105 | 12.5 |
| -90 | 6.8 |
| -75 | 2.0 |
| -60 | 0.0 |
| -45 | 1.4 |
| -30 | 5.6 |
| -15 | 11.1 |
| 0 | 15.5 |
| 15 | 17.1 |
| 30 | 15.8 |
| 45 | 12.8 |
| 60 | 9.7 |
| 75 | 7.5 |
| 90 | 6.8 |
| 105 | 7.1 |
| 120 | 7.4 |
| 135 | 7.0 |
| 150 | 6.2 |
| 165 | 6.2 |
| 180 | 7.7 |

## C=C[S@@](C)=O

| C1-C2-S3-C4 angle (degrees) | relative energy (kJ/mol) |
| --- | --- |
| -165 | 15.7 |
| -150 | 8.8 |
| -135 | 2.6 |
| -120 | 0.0 |
| -105 | 1.6 |
| -90 | 6.8 |
| -75 | 14.0 |
| -60 | 20.6 |
| -45 | 24.1 |
| -30 | 23.6 |
| -15 | 20.8 |
| 0 | 17.9 |
| 15 | 16.5 |
| 30 | 16.6 |
| 45 | 17.0 |
| 60 | 16.3 |
| 75 | 14.1 |
| 90 | 10.8 |
| 105 | 8.2 |
| 120 | 7.3 |
| 135 | 8.5 |
| 150 | 11.7 |
| 165 | 15.8 |
| 180 | 18.5 |

## CC(=O)O/C=C/Cl

| C1-C2-O4-C5 angle (degrees) | relative energy (kJ/mol) |
| --- | --- |
| -165 | 2.2 |
| -150 | 9.1 |
| -135 | 19.7 |
| -120 | 32.0 |
| -105 | 42.1 |
| -90 | 47.1 |
| -75 | 46.3 |
| -60 | 41.8 |
| -45 | 36.3 |
| -30 | 31.2 |
| -15 | 28.1 |
| 0 | 28.0 |
| 15 | 28.1 |
| 30 | 31.2 |
| 45 | 36.3 |
| 60 | 41.8 |
| 75 | 46.3 |
| 90 | 47.1 |
| 105 | 42.1 |
| 120 | 32.0 |
| 135 | 19.7 |
| 150 | 9.1 |
| 165 | 2.2 |
| 180 | 0.0 |